## Computed conformers (isolated molecules, atoms numbered as in the SMILES, hydrogens last, machine-learned potential, ±0.4 kJ/mol)

### N[C@@H]1CCC[C@@H]1CS[C@H]1CCCc2[nH]cnc21

| conformer | shape | relative energy (kJ/mol) |
| --- | --- | --- |
| 1 | H18-N1-C2-C3 174°; C5-C6-C7-S8 158°; C6-C7-S8-C9 153°; C7-S8-C9-C10 169° | 0.00 |
| 2 | H18-N1-C2-C3 -58°; C5-C6-C7-S8 -178°; C6-C7-S8-C9 -178°; C7-S8-C9-C10 -102° | 0.85 |
| 3 | H18-N1-C2-C3 61°; C5-C6-C7-S8 70°; C6-C7-S8-C9 174°; C7-S8-C9-C10 175° | 3.27 |
| 4 | H18-N1-C2-C3 -55°; C5-C6-C7-S8 -172°; C6-C7-S8-C9 -68°; C7-S8-C9-C10 -62° | 4.08 |
| 5 | H18-N1-C2-C3 -176°; C5-C6-C7-S8 61°; C6-C7-S8-C9 71°; C7-S8-C9-C10 76° | 4.48 |

### N[C@@H]1CCC[C@H]1CS[C@@H]1CCCc2[nH]cnc21

| conformer | shape | relative energy (kJ/mol) |
| --- | --- | --- |
| 1 | H18-N1-C2-C3 -174°; C5-C6-C7-S8 179°; C6-C7-S8-C9 52°; C7-S8-C9-C10 -173° | 0.00 |
| 2 | H18-N1-C2-C3 82°; C5-C6-C7-S8 -67°; C6-C7-S8-C9 -97°; C7-S8-C9-C10 175° | 0.57 |
| 3 | H18-N1-C2-C3 176°; C5-C6-C7-S8 -177°; C6-C7-S8-C9 -95°; C7-S8-C9-C10 -82° | 2.90 |
| 4 | H18-N1-C2-C3 67°; C5-C6-C7-S8 71°; C6-C7-S8-C9 -165°; C7-S8-C9-C10 -169° | 5.52 |
| 5 | H18-N1-C2-C3 -61°; C5-C6-C7-S8 174°; C6-C7-S8-C9 61°; C7-S8-C9-C10 -180° | 5.78 |

### N[C@@H]1CCC[C@@H]1OC(F)(F)F

| conformer | shape | relative energy (kJ/mol) |
| --- | --- | --- |
| 1 | H12-N1-C2-C3 -177°; C5-C6-O7-C8 103°; C6-O7-C8-F9 63° | 0.00 |
| 2 | H12-N1-C2-C3 -71°; C5-C6-O7-C8 149°; C6-O7-C8-F9 -63° | 0.73 |
| 3 | H12-N1-C2-C3 -179°; C5-C6-O7-C8 127°; C6-O7-C8-F9 178° | 10.33 |
| 4 | H12-N1-C2-C3 179°; C5-C6-O7-C8 158°; C6-O7-C8-F9 -13° | 11.69 |
| 5 | H12-N1-C2-C3 56°; C5-C6-O7-C8 158°; C6-O7-C8-F9 -64° | 14.45 |

### N[C@@H]1CCC[C@H]1OC(F)(F)F

| conformer | shape | relative energy (kJ/mol) |
| --- | --- | --- |
| 1 | H12-N1-C2-C3 -176°; C5-C6-O7-C8 -100°; C6-O7-C8-F9 177° | 0.00 |
| 2 | H12-N1-C2-C3 -52°; C5-C6-O7-C8 -151°; C6-O7-C8-F9 -53° | 0.54 |
| 3 | H12-N1-C2-C3 -176°; C5-C6-O7-C8 -179°; C6-O7-C8-F9 -85° | 3.65 |
| 4 | H12-N1-C2-C3 48°; C5-C6-O7-C8 -92°; C6-O7-C8-F9 56° | 7.20 |
| 5 | H12-N1-C2-C3 55°; C5-C6-O7-C8 179°; C6-O7-C8-F9 157° | 7.96 |

### N[C@@H]1CCC[C@@]2(Cl)[C@@H](CC1)C[C@H]2C(F)F

| conformer | shape | relative energy (kJ/mol) |
| --- | --- | --- |
| 1 | H16-N1-C2-C3 179°; C11-C12-C13-F14 175° | 0.00 |
| 2 | H16-N1-C2-C3 65°; C11-C12-C13-F14 175° | 2.59 |
| 3 | H16-N1-C2-C3 -59°; C11-C12-C13-F14 -69° | 5.00 |
| 4 | H16-N1-C2-C3 64°; C11-C12-C13-F14 -69° | 8.24 |
| 5 | H16-N1-C2-C3 -174°; C11-C12-C13-F14 164° | 12.36 |

### N[C@@H]1CCC[C@@]2(Cl)[C@H](CC1)C[C@H]2C(F)F

| conformer | shape | relative energy (kJ/mol) |
| --- | --- | --- |
| 1 | H16-N1-C2-C3 -59°; C11-C12-C13-F14 42° | 0.00 |
| 2 | H16-N1-C2-C3 62°; C11-C12-C13-F14 170° | 4.70 |
| 3 | H16-N1-C2-C3 -54°; C11-C12-C13-F14 55° | 12.06 |
| 4 | H16-N1-C2-C3 -60°; C11-C12-C13-F14 173° | 12.95 |
| 5 | H16-N1-C2-C3 62°; C11-C12-C13-F14 53° | 17.54 |